Electron affinities of radicals, computed (isolated molecules, 298.15 K, ±0.019 eV):

radical	anion	electron affinity (eV)
C=CCC=NC[S]	C=CCC=NC[S-]	2.239